One bond to hydrogen stretched or pressed: computed positions (Å) and forces (eV/Å, ±0.009); atoms in the order of the SMILES, hydrogens last

| molecule | bond | relaxed length (Å) | length (Å) | force on H, away from its neighbour (eV/Å) | energy above the relaxed shape (eV) |
| --- | --- | --- | --- | --- | --- |
| CS[C@@H]1C[C@H]1Br | C4–H11 | 1.079 | 1.403 | -4.781 | 1.045 |
| C[S@@](=O)C[C@@H](N)CN | N8–H19 | 1.012 | 0.891 | 7.927 | 0.420 |

## CS[C@@H]1C[C@H]1Br

atom x y z Fx Fy Fz
C1 0.541 1.446 -1.606 0.012 0.003 0.031
S2 0.084 -0.296 -1.561 -0.005 -0.034 -0.041
C3 0.360 -0.614 0.157 0.080 -0.152 0.093
C4 -0.534 -1.630 0.827 1.894 -2.329 2.897
C5 -0.679 -0.180 1.145 0.101 -0.105 0.209
Br6 -0.109 0.454 2.853 -0.005 0.034 -0.014
H7 -0.088 2.023 -0.931 0.000 0.002 -0.001
H8 1.587 1.578 -1.341 -0.006 -0.002 0.001
H9 0.385 1.791 -2.625 -0.008 0.002 -0.013
H10 1.388 -0.583 0.493 -0.011 0.027 -0.009
H11 0.059 -2.453 1.796 -2.061 2.785 -3.295
H12 -1.314 -2.084 0.234 0.056 -0.208 0.137
H13 -1.541 0.358 0.785 -0.046 -0.025 0.003

## C[S@@](=O)C[C@@H](N)CN

atom x y z Fx Fy Fz
C1 -1.477 2.331 -1.524 -0.003 -0.003 -0.018
S2 -1.423 0.546 -1.348 -0.003 0.018 0.004
O3 -0.842 0.011 -2.610 -0.001 -0.005 -0.013
C4 -0.124 0.507 -0.104 -0.018 -0.006 0.008
C5 0.341 -0.921 0.137 0.015 -0.009 0.012
N6 1.258 -1.310 -0.927 0.008 -0.026 0.017
C7 1.070 -1.017 1.471 0.048 0.179 -0.012
N8 0.155 -0.749 2.577 4.946 5.811 -0.926
H9 -0.495 2.677 -1.840 0.004 0.001 -0.002
H10 -2.218 2.554 -2.287 0.005 -0.005 0.008
H11 -1.767 2.778 -0.575 -0.003 0.004 0.010
H12 -0.548 0.921 0.813 0.006 0.003 -0.007
H13 0.713 1.113 -0.457 -0.001 0.006 0.001
H14 -0.551 -1.565 0.198 -0.005 0.002 -0.010
H15 0.817 -1.151 -1.827 -0.007 -0.002 -0.011
H16 1.475 -2.296 -0.861 -0.003 0.023 -0.001
H17 1.555 -1.998 1.526 -0.010 -0.028 0.018
H18 1.863 -0.268 1.482 -0.004 -0.037 -0.019
H19 -0.395 -1.439 2.699 -5.013 -6.060 1.008
H20 0.667 -0.631 3.440 0.038 0.137 -0.069